Geometry and vibrations, calculated (gas phase, Å, at the energy minimum)

C=C(C)[C@H](c1ccccc1)[C@H]1CO1, C12H14O:

27
C12H14O
C 1.404 1.189 -0.449
H -2.359 -3.555 -1.463
C -1.752 -1.509 -1.711
H 3.047 0.808 -1.776
H 0.247 -1.990 1.554
H -0.424 0.602 3.202
C -0.876 1.380 2.598
C 0.496 0.544 0.576
C 2.424 0.275 -1.061
C 1.328 2.481 -0.773
H -1.202 1.947 0.512
C -1.003 -0.460 -1.191
O 0.025 2.411 2.173
C -0.279 -0.621 -0.009
H -2.306 -1.371 -2.629
H 1.945 -0.562 -1.571
H -0.966 0.489 -1.711
H 3.069 -0.148 -0.288
H 1.128 0.158 1.383
C -0.486 1.504 1.198
H -1.075 -3.860 0.631
H -1.849 1.728 2.920
H 0.621 3.153 -0.308
C -1.782 -2.737 -1.057
C -0.317 -1.853 0.639
C -1.062 -2.907 0.119
H 2.004 2.902 -1.505

Vibrational wavenumbers, cm⁻¹: 38, 55, 72, 100, 136, 171, 185, 253, 304, 329, 393, 410, 412, 448, 522, 558, 627, 634, 711, 716, 766, 847, 856, 862, 890, 896, 921, 931, 964, 990, 1006, 1014, 1018, 1021, 1050, 1070, 1097, 1102, 1143, 1162, 1172, 1186, 1199, 1210, 1254, 1267, 1292, 1328, 1340, 1366, 1415, 1452, 1457, 1487, 1488, 1502, 1530, 1535, 1632, 1651, 1703, 3022, 3029, 3091, 3110, 3124, 3129, 3150, 3169, 3172, 3186, 3195, 3205, 3207, 3239
Zero-point energy: 6.210 eV
Entropy at 298.15 K (vibrations below 60 cm^-1 counted as 60): 459.5 J/(mol K)
Rotational constants (GHz): 1.189, 0.601, 0.483

C=C(C)[C@H](c1ccccc1)[C@@H]1CO1, C12H14O:

27
C12H14O
H -3.133 0.389 -2.111
H -0.142 -1.365 -2.252
H -1.376 -0.896 0.941
H 1.983 -3.175 2.318
O -1.308 1.767 1.379
H -0.796 2.918 -0.311
H 2.567 0.117 -0.357
H 0.047 3.279 2.008
H -2.735 1.385 -0.605
H -0.454 -2.746 2.296
H 0.098 0.034 -3.285
H 0.795 1.275 -1.220
C -0.312 -1.082 0.955
C 0.012 2.271 1.615
C -0.026 0.888 -0.605
C -2.392 0.755 -1.413
H 0.694 1.555 2.055
C 2.429 -1.556 0.981
H -1.461 -0.801 -3.288
C -1.108 0.417 -1.554
C 0.210 -2.122 1.715
C 1.905 -0.512 0.225
C -0.473 2.049 0.255
C -0.634 -0.480 -2.659
H 3.494 -1.739 0.982
C 1.581 -2.363 1.730
C 0.533 -0.263 0.205

Vibrational wavenumbers, cm⁻¹: 50, 59, 81, 105, 146, 180, 189, 252, 298, 339, 386, 413, 420, 464, 531, 578, 626, 675, 712, 720, 774, 798, 860, 870, 885, 899, 928, 933, 965, 988, 1006, 1015, 1018, 1026, 1050, 1071, 1087, 1100, 1108, 1168, 1173, 1180, 1201, 1215, 1255, 1275, 1310, 1340, 1358, 1373, 1414, 1432, 1456, 1487, 1488, 1502, 1529, 1532, 1632, 1651, 1702, 3003, 3027, 3089, 3114, 3126, 3129, 3148, 3167, 3181, 3191, 3203, 3209, 3210, 3239
Zero-point energy: 6.218 eV
Entropy at 298.15 K (vibrations below 60 cm^-1 counted as 60): 455.5 J/(mol K)
Rotational constants (GHz): 1.138, 0.676, 0.543

C=C(C)[C@H](c1ccccc1)c1ccc(C#N)cc1, C17H15N:

33
C17H15N
H -1.019 -1.350 -0.910
C -1.044 -1.696 3.046
H -1.400 1.666 1.184
H -3.391 0.259 -0.206
H -0.599 -2.533 1.122
H -1.742 1.565 3.627
H -3.222 -0.526 -1.767
H -3.560 1.208 -1.691
C -0.852 -1.634 1.671
C 3.487 -0.012 -1.466
C -1.536 0.671 -1.209
H 3.012 -1.172 -3.210
C -0.699 -0.383 -0.507
C 0.781 -0.259 -0.807
C -1.363 -0.543 3.757
C -0.974 -0.425 0.986
C 1.287 -0.835 -1.974
C -3.012 0.396 -1.220
C -1.015 1.761 -1.775
C -1.490 0.666 3.083
H -1.514 -0.588 4.826
H 1.281 0.882 0.941
H 3.667 1.113 0.353
C 4.875 0.115 -1.802
C 1.652 0.440 0.027
N 5.996 0.220 -2.077
H -1.655 2.488 -2.256
C -1.297 0.723 1.706
H 0.049 1.952 -1.780
C 2.627 -0.720 -2.308
H -0.946 -2.641 3.561
C 2.996 0.569 -0.297
H 0.619 -1.378 -2.630

Vibrational wavenumbers, cm⁻¹: 28, 36, 51, 67, 75, 118, 138, 156, 174, 234, 262, 273, 306, 336, 407, 412, 439, 451, 466, 526, 542, 551, 572, 626, 631, 658, 709, 716, 736, 751, 783, 833, 854, 860, 865, 884, 910, 928, 939, 976, 992, 993, 996, 1008, 1020, 1030, 1041, 1051, 1070, 1102, 1130, 1173, 1197, 1200, 1206, 1217, 1225, 1247, 1285, 1310, 1329, 1340, 1360, 1367, 1414, 1442, 1451, 1486, 1488, 1502, 1531, 1545, 1610, 1632, 1650, 1658, 1701, 2280, 3008, 3030, 3093, 3130, 3148, 3168, 3176, 3179, 3187, 3193, 3196, 3208, 3208, 3209, 3237
Zero-point energy: 7.311 eV
Entropy at 298.15 K (vibrations below 60 cm^-1 counted as 60): 533.7 J/(mol K)
Rotational constants (GHz): 0.717, 0.256, 0.215

C=C(C)[C@H](c1ccccc1)c1ccc(N)cc1, C16H17N:

34
C16H17N
C -0.546 -2.088 -2.372
C 0.780 -0.224 1.866
C -0.172 -2.920 -0.066
C -2.646 1.433 -0.369
C 1.361 -0.600 0.656
H 1.016 1.961 -1.421
H 3.394 -0.759 3.962
C -0.898 2.873 -1.157
H -1.260 -1.302 -2.622
H -2.099 -0.606 -0.027
C -0.422 0.535 -0.719
C -1.753 0.370 -0.343
H 1.040 0.008 3.981
H -0.643 -3.856 -0.336
C -0.053 -1.938 -0.962
C 2.829 -0.716 3.042
C 3.420 -1.086 1.838
H -0.558 3.848 -1.485
C -2.229 2.701 -0.773
H 0.284 -2.001 -3.075
C 1.507 -0.286 3.051
H -2.715 4.670 -0.774
C 2.688 -1.029 0.658
H -3.678 1.279 -0.078
H 4.449 -1.417 1.819
H -0.244 0.125 1.881
C -0.014 1.804 -1.127
N -3.138 3.760 -0.859
H -1.024 -3.054 -2.521
C 0.586 -0.598 -0.647
H -3.928 3.672 -0.241
H 1.316 -0.414 -1.444
H 3.149 -1.325 -0.276
H 0.199 -2.819 0.944

Vibrational wavenumbers, cm⁻¹: 28, 37, 54, 71, 92, 124, 167, 175, 235, 263, 270, 294, 325, 357, 398, 410, 418, 451, 470, 508, 554, 582, 626, 640, 644, 653, 707, 711, 742, 762, 815, 833, 840, 858, 861, 885, 896, 925, 937, 957, 978, 988, 995, 1004, 1019, 1029, 1035, 1051, 1069, 1093, 1101, 1144, 1171, 1197, 1201, 1209, 1218, 1247, 1285, 1304, 1314, 1344, 1347, 1360, 1370, 1412, 1448, 1469, 1485, 1487, 1502, 1531, 1556, 1630, 1632, 1650, 1656, 1674, 1699, 3002, 3028, 3091, 3127, 3145, 3163, 3166, 3166, 3178, 3180, 3182, 3187, 3195, 3206, 3235, 3564, 3665
Zero-point energy: 7.809 eV
Entropy at 298.15 K (vibrations below 60 cm^-1 counted as 60): 521.8 J/(mol K)
Rotational constants (GHz): 0.743, 0.314, 0.258

C=C[C@H](C#CC)c1ccccc1, C12H12:

24
C12H12
C 0.734 -1.134 2.477
H 1.683 1.602 -2.091
C -0.961 -2.049 0.479
H -1.307 3.965 0.254
H 2.968 0.382 -2.637
C -0.102 -2.221 2.723
H -0.849 -0.817 -1.758
H -2.379 3.761 -1.131
C 1.231 -0.429 -1.782
C 2.003 0.574 -2.191
C -0.129 -0.964 0.228
C -0.916 2.259 -0.919
H 1.568 -1.453 -1.886
C -0.949 -2.678 1.722
C 0.721 -0.511 1.237
C -0.562 1.111 -1.025
H -1.625 -2.404 -0.299
H 1.369 0.334 1.043
H -0.091 -2.706 3.689
C -1.353 3.646 -0.785
C -0.127 -0.284 -1.133
H -1.601 -3.520 1.905
H -0.721 4.309 -1.373
H 1.395 -0.774 3.253

Vibrational wavenumbers, cm⁻¹: 17, 18, 58, 84, 102, 155, 234, 258, 281, 334, 384, 409, 422, 508, 553, 600, 626, 672, 710, 770, 819, 856, 857, 924, 944, 967, 987, 1005, 1017, 1019, 1050, 1057, 1058, 1075, 1099, 1172, 1177, 1198, 1218, 1257, 1315, 1331, 1347, 1369, 1420, 1442, 1488, 1492, 1493, 1531, 1635, 1651, 1688, 2317, 3025, 3048, 3122, 3123, 3148, 3162, 3171, 3177, 3187, 3196, 3207, 3245
Zero-point energy: 5.411 eV
Entropy at 298.15 K (vibrations below 60 cm^-1 counted as 60): 457.5 J/(mol K)
Rotational constants (GHz): 1.426, 0.576, 0.498

C=C[C@H](C(C)=O)c1ccccc1, C11H12O:

24
C11H12O
H 1.049 -0.638 -1.973
H -3.084 -1.575 -2.591
C -0.987 -1.148 -2.427
C 0.504 1.601 1.099
H 0.359 3.647 0.500
H -1.774 -0.030 1.184
C -2.291 -1.216 -1.952
C 2.231 -1.450 1.897
H 0.314 -0.822 2.478
C 1.114 -0.740 1.754
H 2.363 -2.126 2.728
C -0.239 -0.285 -0.296
O -0.045 1.775 2.162
H 0.481 2.483 -0.850
C 0.879 0.201 0.611
H 3.043 -1.372 1.185
C 0.823 2.729 0.156
H -0.761 -1.456 -3.439
H 1.905 2.860 0.111
H -3.583 -0.864 -0.273
C -1.552 -0.351 0.175
C -2.570 -0.816 -0.649
H 1.788 0.276 0.011
C 0.033 -0.685 -1.602

Vibrational wavenumbers, cm⁻¹: 38, 47, 65, 100, 135, 150, 206, 263, 321, 354, 409, 411, 491, 525, 579, 626, 640, 686, 713, 768, 825, 861, 900, 931, 935, 957, 982, 991, 1008, 1014, 1018, 1049, 1052, 1099, 1161, 1173, 1186, 1202, 1222, 1255, 1315, 1332, 1336, 1368, 1394, 1462, 1473, 1485, 1488, 1530, 1632, 1649, 1691, 1773, 3041, 3054, 3113, 3144, 3166, 3172, 3179, 3183, 3189, 3198, 3209, 3238
Zero-point energy: 5.403 eV
Entropy at 298.15 K (vibrations below 60 cm^-1 counted as 60): 449.8 J/(mol K)
Rotational constants (GHz): 1.376, 0.676, 0.592